**Electron affinities of radicals (calculated, isolated molecules, 298.15 K, ±1.9 kJ/mol)**

{"radical": "Cn1nnnc1[NH]", "anion": "Cn1nnnc1[NH-]", "electron_affinity_kj_per_mol": 244}
{"radical": "C[Si](C)(C)CCO[O]", "anion": "C[Si](C)(C)CCO[O-]", "electron_affinity_kj_per_mol": 144}
{"radical": "C=CC1=N[N]CC1", "anion": "C=CC1=N[N-]CC1", "electron_affinity_kj_per_mol": 139}
{"radical": "COC1=NC(F)=C[N]1", "anion": "COc1nc(F)c[n-]1", "electron_affinity_kj_per_mol": 226}